**Electron affinities of radicals (computed, gas phase, 298.15 K, from a machine-learned potential, ±0.7 kcal/mol)**

radical                            anion                               electron affinity (kcal/mol)
CC(C)(C)n1ncc(C=Nc2ccccc2[N]N)n1   CC(C)(C)n1ncc(C=Nc2ccccc2[N-]N)n1   36.0
CC(C)(C)n1ncc(C=Nc2ccccc2N[NH])n1  CC(C)(C)n1ncc(C=Nc2ccccc2N[NH-])n1  20.6